**Bond dissociation enthalpy by substituent (computed, gas phase, 298.15 K, from a machine-learned potential, ±2 kJ/mol)**

substituent: molecule; product; bond dissociation enthalpy (kJ/mol)
- dihydroxyboryl: OB(O)c1ccccc1; OB(O)c1cc[c]cc1 + [H]; 470.5
- methylthio: CSc1ccccc1; CSc1cc[c]cc1 + [H]; 470.5
- silyl: [SiH3]c1ccccc1; [SiH3]c1cc[c]cc1 + [H]; 470.6
- cyanomethyl: N#CCc1ccccc1; N#CCc1cc[c]cc1 + [H]; 470.9
- H: c1ccccc1; [c]1ccccc1 + [H]; 471.0
- fluoromethyl: FCc1ccccc1; FCc1cc[c]cc1 + [H]; 471.5
- 2-thienyl: c1ccc(-c2cccs2)cc1; [c]1ccc(-c2cccs2)cc1 + [H]; 471.8
- aminomethyl: NCc1ccccc1; NCc1cc[c]cc1 + [H]; 471.9
- methoxycarbonyl: COC(=O)c1ccccc1; COC(=O)c1cc[c]cc1 + [H]; 471.9
- methoxymethyl: COCc1ccccc1; COCc1cc[c]cc1 + [H]; 472.1
- benzyl: c1ccc(Cc2ccccc2)cc1; [c]1ccc(Cc2ccccc2)cc1 + [H]; 472.2
- hydroxymethyl: OCc1ccccc1; OCc1cc[c]cc1 + [H]; 472.2
- isopropyl: CC(C)c1ccccc1; CC(C)c1cc[c]cc1 + [H]; 472.3
- ethyl: CCc1ccccc1; CCc1cc[c]cc1 + [H]; 472.3
- cyclobutyl: c1ccc(C2CCC2)cc1; [c]1ccc(C2CCC2)cc1 + [H]; 472.3
- 2-oxopropyl: CC(=O)Cc1ccccc1; CC(=O)Cc1cc[c]cc1 + [H]; 472.3
- 4-aminophenyl: Nc1ccc(-c2ccccc2)cc1; Nc1ccc(-c2cc[c]cc2)cc1 + [H]; 472.5
- propargyl: C#CCc1ccccc1; C#CCc1cc[c]cc1 + [H]; 472.6
- tert-butyl: CC(C)(C)c1ccccc1; CC(C)(C)c1cc[c]cc1 + [H]; 472.6
- 4-methoxyphenyl: COc1ccc(-c2ccccc2)cc1; COc1ccc(-c2cc[c]cc2)cc1 + [H]; 472.7
- vinyl: C=Cc1ccccc1; C=Cc1cc[c]cc1 + [H]; 472.7
- oxiranyl: c1ccc(C2CO2)cc1; [c]1ccc(C2CO2)cc1 + [H]; 472.7
- trifluoromethoxy: FC(F)(F)Oc1ccccc1; FC(F)(F)Oc1cc[c]cc1 + [H]; 472.7
- cyclopropyl: c1ccc(C2CC2)cc1; [c]1ccc(C2CC2)cc1 + [H]; 473.0
- 4-pyridyl: c1ccc(-c2ccncc2)cc1; [c]1ccc(-c2ccncc2)cc1 + [H]; 473.0
- 4-chlorophenyl: Clc1ccc(-c2ccccc2)cc1; Clc1ccc(-c2cc[c]cc2)cc1 + [H]; 473.0
- 2-furyl: c1ccc(-c2ccco2)cc1; [c]1ccc(-c2ccco2)cc1 + [H]; 473.0
- methylsulfinyl: CS(=O)c1ccccc1; CS(=O)c1cc[c]cc1 + [H]; 473.1
- 4-cyanophenyl: N#Cc1ccc(-c2ccccc2)cc1; N#Cc1ccc(-c2cc[c]cc2)cc1 + [H]; 473.4
- cyano: N#Cc1ccccc1; N#Cc1cc[c]cc1 + [H]; 473.4
- 4-nitrophenyl: O=[N+]([O-])c1ccc(-c2ccccc2)cc1; O=[N+]([O-])c1ccc(-c2cc[c]cc2)cc1 + [H]; 473.4
- nitro: O=[N+]([O-])c1ccccc1; O=[N+]([O-])c1cc[c]cc1 + [H]; 474.3
- mercapto: Sc1ccccc1; Sc1cc[c]cc1 + [H]; 474.4
- acetoxy: CC(=O)Oc1ccccc1; CC(=O)Oc1cc[c]cc1 + [H]; 474.4
- chloro: Clc1ccccc1; Clc1cc[c]cc1 + [H]; 474.5
- phenoxy: c1ccc(Oc2ccccc2)cc1; [c]1ccc(Oc2ccccc2)cc1 + [H]; 474.9
- amino: Nc1ccccc1; Nc1cc[c]cc1 + [H]; 475.5
- methoxy: COc1ccccc1; COc1cc[c]cc1 + [H]; 475.5
- fluoro: Fc1ccccc1; Fc1cc[c]cc1 + [H]; 475.6
- dimethylamino: CN(C)c1ccccc1; CN(C)c1cc[c]cc1 + [H]; 475.8

- dimethylphosphino: COC(O)(CCl)CP(C)C; [CH3] + CP(C)CC([O])(O)CCl; 353.9
- methoxymethyl: COCCC(O)(CCl)OC; COCCC([O])(O)CCl + [CH3]; 354.4
- isopropenyl: C=C(C)CC(O)(CCl)OC; C=C(C)CC([O])(O)CCl + [CH3]; 355.0
- H: COC(C)(O)CCl; [CH3] + CC([O])(O)CCl; 356.9
- 4-(trifluoromethyl)phenyl: COC(O)(CCl)Cc1ccc(C(F)(F)F)cc1; [CH3] + [O]C(O)(CCl)Cc1ccc(C(F)(F)F)cc1; 358.6
- carbamoyl: COC(O)(CCl)CC(N)=O; [CH3] + NC(=O)CC([O])(O)CCl; 366.8
- nitro: COC(O)(CCl)C[N+](=O)[O-]; [CH3] + [O]C(O)(CCl)C[N+](=O)[O-]; 372.7

- dimethylamino: CN(C)CNC(=O)c1cccc(S(C)(=O)=O)c1; CN(C)CN[C]=O + CS(=O)(=O)c1c[c]ccc1; 423.2
- methoxy: COCNC(=O)c1cccc(S(C)(=O)=O)c1; COCN[C]=O + CS(=O)(=O)c1c[c]ccc1; 423.9
- amino: CS(=O)(=O)c1cccc(C(=O)NCN)c1; CS(=O)(=O)c1c[c]ccc1 + NCN[C]=O; 425.0
- vinyl: C=CCNC(=O)c1cccc(S(C)(=O)=O)c1; C=CCN[C]=O + CS(=O)(=O)c1c[c]ccc1; 425.0
- hydroxymethyl: CS(=O)(=O)c1cccc(C(=O)NCCO)c1; CS(=O)(=O)c1c[c]ccc1 + O=[C]NCCO; 425.2
- cyclopropyl: CS(=O)(=O)c1cccc(C(=O)NCC2CC2)c1; CS(=O)(=O)c1c[c]ccc1 + O=[C]NCC1CC1; 425.3
- isopropyl: CC(C)CNC(=O)c1cccc(S(C)(=O)=O)c1; CC(C)CN[C]=O + CS(=O)(=O)c1c[c]ccc1; 425.4
- ethyl: CCCNC(=O)c1cccc(S(C)(=O)=O)c1; CCCN[C]=O + CS(=O)(=O)c1c[c]ccc1; 425.4
- methylthio: CSCNC(=O)c1cccc(S(C)(=O)=O)c1; CSCN[C]=O + CS(=O)(=O)c1c[c]ccc1; 425.5
- H: CNC(=O)c1cccc(S(C)(=O)=O)c1; CN[C]=O + CS(=O)(=O)c1c[c]ccc1; 425.7
- acetoxy: CC(=O)OCNC(=O)c1cccc(S(C)(=O)=O)c1; CC(=O)OCN[C]=O + CS(=O)(=O)c1c[c]ccc1; 425.8
- methyl: CCNC(=O)c1cccc(S(C)(=O)=O)c1; CCN[C]=O + CS(=O)(=O)c1c[c]ccc1; 425.8
- fluoro: CS(=O)(=O)c1cccc(C(=O)NCF)c1; CS(=O)(=O)c1c[c]ccc1 + O=[C]NCF; 426.0
- tert-butyl: CC(C)(C)CNC(=O)c1cccc(S(C)(=O)=O)c1; CC(C)(C)CN[C]=O + CS(=O)(=O)c1c[c]ccc1; 426.1
- methoxycarbonyl: COC(=O)CNC(=O)c1cccc(S(C)(=O)=O)c1; COC(=O)CN[C]=O + CS(=O)(=O)c1c[c]ccc1; 426.2
- ethynyl: C#CCNC(=O)c1cccc(S(C)(=O)=O)c1; C#CCN[C]=O + CS(=O)(=O)c1c[c]ccc1; 426.5
- aminomethyl: CS(=O)(=O)c1cccc(C(=O)NCCN)c1; CS(=O)(=O)c1c[c]ccc1 + NCCN[C]=O; 426.6
- acetyl: CC(=O)CNC(=O)c1cccc(S(C)(=O)=O)c1; CC(=O)CN[C]=O + CS(=O)(=O)c1c[c]ccc1; 427.4
- formyl: CS(=O)(=O)c1cccc(C(=O)NCC=O)c1; CS(=O)(=O)c1c[c]ccc1 + O=[C]NCC=O; 427.5
- carboxy: CS(=O)(=O)c1cccc(C(=O)NCC(=O)O)c1; CS(=O)(=O)c1c[c]ccc1 + O=[C]NCC(=O)O; 427.6
- carbamoyl: CS(=O)(=O)c1cccc(C(=O)NCC(N)=O)c1; CS(=O)(=O)c1c[c]ccc1 + NC(=O)CN[C]=O; 428.1
- chloro: CS(=O)(=O)c1cccc(C(=O)NCCl)c1; CS(=O)(=O)c1c[c]ccc1 + O=[C]NCCl; 428.3
- acetamido: CC(=O)NCNC(=O)c1cccc(S(C)(=O)=O)c1; CC(=O)NCN[C]=O + CS(=O)(=O)c1c[c]ccc1; 428.6
- cyano: CS(=O)(=O)c1cccc(C(=O)NCC#N)c1; CS(=O)(=O)c1c[c]ccc1 + N#CCN[C]=O; 428.8
- trifluoromethyl: CS(=O)(=O)c1cccc(C(=O)NCC(F)(F)F)c1; CS(=O)(=O)c1c[c]ccc1 + O=[C]NCC(F)(F)F; 428.8
- bromo: CS(=O)(=O)c1cccc(C(=O)NCBr)c1; CS(=O)(=O)c1c[c]ccc1 + O=[C]NCBr; 429.5
- mercapto: CS(=O)(=O)c1cccc(C(=O)NCS)c1; CS(=O)(=O)c1c[c]ccc1 + O=[C]NCS; 430.0
- methylsulfonyl: CS(=O)(=O)CNC(=O)c1cccc(S(C)(=O)=O)c1; CS(=O)(=O)CN[C]=O + CS(=O)(=O)c1c[c]ccc1; 430.2
- hydroxy: CS(=O)(=O)c1cccc(C(=O)NCO)c1; CS(=O)(=O)c1c[c]ccc1 + O=[C]NCO; 430.7
- nitro: CS(=O)(=O)c1cccc(C(=O)NC[N+](=O)[O-])c1; CS(=O)(=O)c1c[c]ccc1 + O=[C]NC[N+](=O)[O-]; 434.1